Computed conformers (isolated molecules, atoms numbered as in the SMILES, hydrogens last, from a machine-learned potential, ±0.1 kcal/mol)

**CN(C)[C@@H]1CCC[C@H](C(F)(F)F)N1**

{"conformer": "1", "shape": "C1-N2-C4-C5 -75°; C7-C8-C9-F10 -56°; N2 on C4 equatorial; C9 on C8 equatorial", "delta_e_kcal_per_mol": 0.00}
{"conformer": "2", "shape": "C1-N2-C4-C5 -166°; C7-C8-C9-F10 65°; N2 on C4 equatorial; C9 on C8 equatorial", "delta_e_kcal_per_mol": 0.71}
{"conformer": "3", "shape": "C1-N2-C4-C5 -172°; C7-C8-C9-F10 -66°; N2 on C4 equatorial; C9 on C8 equatorial", "delta_e_kcal_per_mol": 1.06}
{"conformer": "4", "shape": "C1-N2-C4-C5 -167°; C7-C8-C9-F10 -67°; N2 on C4 equatorial; C9 on C8 equatorial", "delta_e_kcal_per_mol": 1.67}
{"conformer": "5", "shape": "C1-N2-C4-C5 -61°; C7-C8-C9-F10 65°; N2 on C4 equatorial; C9 on C8 equatorial", "delta_e_kcal_per_mol": 3.33}

**CN(C)[C@@H]1CCC[C@@H](C=O)N1**

{"conformer": "1", "shape": "C1-N2-C4-C5 -59°; C7-C8-C9-O10 138°; N2 on C4 axial; C9 on C8 equatorial", "delta_e_kcal_per_mol": 0.00}
{"conformer": "2", "shape": "C1-N2-C4-C5 -76°; C7-C8-C9-O10 134°; N2 on C4 equatorial; C9 on C8 axial", "delta_e_kcal_per_mol": 0.43}
{"conformer": "3", "shape": "C1-N2-C4-C5 -47°; C7-C8-C9-O10 -18°; N2 on C4 equatorial; C9 on C8 axial", "delta_e_kcal_per_mol": 0.90}
{"conformer": "4", "shape": "C1-N2-C4-C5 66°; C7-C8-C9-O10 -21°; N2 on C4 equatorial; C9 on C8 axial", "delta_e_kcal_per_mol": 2.17}
{"conformer": "5", "shape": "C1-N2-C4-C5 67°; C7-C8-C9-O10 124°; N2 on C4 equatorial; C9 on C8 axial", "delta_e_kcal_per_mol": 3.76}

**CN(C)[C@@H]1CCC[C@H](Cc2ccccc2)N1**

{"conformer": "1", "shape": "C1-N2-C4-C5 53°; C7-C8-C9-C10 176°; C8-C9-C10-C11 -77°; N2 on C4 equatorial; C9 on C8 equatorial", "delta_e_kcal_per_mol": 0.00}
{"conformer": "2", "shape": "C1-N2-C4-C5 -166°; C7-C8-C9-C10 64°; C8-C9-C10-C11 76°; N2 on C4 equatorial; C9 on C8 equatorial", "delta_e_kcal_per_mol": 1.73}
{"conformer": "3", "shape": "C1-N2-C4-C5 54°; C7-C8-C9-C10 -52°; C8-C9-C10-C11 101°; N2 on C4 equatorial; C9 on C8 equatorial", "delta_e_kcal_per_mol": 1.75}
{"conformer": "4", "shape": "C1-N2-C4-C5 -172°; C7-C8-C9-C10 63°; C8-C9-C10-C11 73°; N2 on C4 equatorial; C9 on C8 equatorial", "delta_e_kcal_per_mol": 1.90}

**CN(C)[C@@H]1CCC[C@H](N(C)C)N1**

{"conformer": "1", "shape": "C1-N2-C4-C5 54°; C7-C8-N9-C10 73°; N2 on C4 equatorial; N9 on C8 equatorial", "delta_e_kcal_per_mol": 0.00}
{"conformer": "2", "shape": "C1-N2-C4-C5 68°; C7-C8-N9-C10 -54°; N2 on C4 equatorial; N9 on C8 equatorial", "delta_e_kcal_per_mol": 0.50}
{"conformer": "3", "shape": "C1-N2-C4-C5 66°; C7-C8-N9-C10 167°; N2 on C4 equatorial; N9 on C8 equatorial", "delta_e_kcal_per_mol": 1.30}
{"conformer": "4", "shape": "C1-N2-C4-C5 53°; C7-C8-N9-C10 -176°; N2 on C4 equatorial; N9 on C8 equatorial", "delta_e_kcal_per_mol": 2.82}
{"conformer": "5", "shape": "C1-N2-C4-C5 176°; C7-C8-N9-C10 170°; N2 on C4 equatorial; N9 on C8 equatorial", "delta_e_kcal_per_mol": 3.73}